Computed heats of reaction (isolated molecules, 298.15 K, from a machine-learned potential, ±0.8 kcal/mol):

{"reaction": "CS(=O)(=O)c1cc([N+](=O)[O-])c(N)nn1 + water (O) -> CS(=O)(=O)c1ccc(N)nn1 + nitric acid (O[N+](=O)[O-])", "type": "reverse of the nitration of the aromatic ring with nitric acid", "heat_of_reaction_kcal_per_mol": 26.4, "gibbs_energy_of_reaction_kcal_per_mol": 24.9}
{"reaction": "Nc1ccc(S(=O)(=O)CCl)nn1 + hydrogen chloride (Cl) -> CS(=O)(=O)c1ccc(N)nn1 + chlorine (ClCl)", "type": "reverse of the chlorination of a saturated carbon", "heat_of_reaction_kcal_per_mol": 23.1, "gibbs_energy_of_reaction_kcal_per_mol": 22.4}
{"reaction": "CS(=O)(=O)c1nnc(N)cc1Cl + hydrogen chloride (Cl) -> CS(=O)(=O)c1ccc(N)nn1 + chlorine (ClCl)", "type": "reverse of the chlorination of the aromatic ring", "heat_of_reaction_kcal_per_mol": 24.7, "gibbs_energy_of_reaction_kcal_per_mol": 24.0}
{"reaction": "CS(=O)(=O)c1nnc(N)cc1[N+](=O)[O-] + water (O) -> CS(=O)(=O)c1ccc(N)nn1 + nitric acid (O[N+](=O)[O-])", "type": "reverse of the nitration of the aromatic ring with nitric acid", "heat_of_reaction_kcal_per_mol": 17.9, "gibbs_energy_of_reaction_kcal_per_mol": 16.4}
{"reaction": "CS(=O)(=O)c1nnc(O)cc1Cl + hydrogen chloride (Cl) -> CS(=O)(=O)c1ccc(O)nn1 + chlorine (ClCl)", "type": "reverse of the chlorination of the aromatic ring", "heat_of_reaction_kcal_per_mol": 24.4, "gibbs_energy_of_reaction_kcal_per_mol": 23.6}
{"reaction": "CS(=O)(=O)c1cc([N+](=O)[O-])c(O)nn1 + water (O) -> CS(=O)(=O)c1ccc(O)nn1 + nitric acid (O[N+](=O)[O-])", "type": "reverse of the nitration of the aromatic ring with nitric acid", "heat_of_reaction_kcal_per_mol": 21.2, "gibbs_energy_of_reaction_kcal_per_mol": 19.4}
{"reaction": "O=S(=O)(CCl)c1ccc(O)nn1 + hydrogen chloride (Cl) -> CS(=O)(=O)c1ccc(O)nn1 + chlorine (ClCl)", "type": "reverse of the chlorination of a saturated carbon", "heat_of_reaction_kcal_per_mol": 22.9, "gibbs_energy_of_reaction_kcal_per_mol": 22.2}
{"reaction": "CS(=O)(=O)c1nnc(O)cc1[N+](=O)[O-] + water (O) -> CS(=O)(=O)c1ccc(O)nn1 + nitric acid (O[N+](=O)[O-])", "type": "reverse of the nitration of the aromatic ring with nitric acid", "heat_of_reaction_kcal_per_mol": 16.8, "gibbs_energy_of_reaction_kcal_per_mol": 15.3}